One bond to hydrogen stretched or pressed, computed positions (Å) and forces (kJ/mol/Å, ±0.9). Atoms in the order of the SMILES, hydrogens last

molecule	bond	relaxed length (Å)	length (Å)	force on H, away from its neighbour (kJ/mol/Å)	energy above the relaxed shape (kJ/mol)
CN(C)C/C(O)=C/C1CC1	C9–H23	1.081	1.297	-399.7	53.2
CC(C)(C)[C@H](C#N)C[C@H]1CO1	C3–H15	1.089	1.002	360.1	14.5
CC(=O)O[C@H](F)CCF	C5–H13	1.087	1.412	-444.4	97.8
C=C[C@H](N/C=C\c1ccc(F)cc1)[C@H]1CO1	C13–H27	1.081	0.951	640.9	36.4
Cc1ccc([C@H](F)CC(F)F)cc1	C8–H21	1.090	1.416	-437.2	96.5
CC(=O)O[C@H](O)/C=C\OC(F)(F)F	C7–H19	1.080	1.295	-413.2	54.4

CN(C)C/C(O)=C/C1CC1

{"atoms": ["C", "N", "C", "C", "C", "O", "C", "C", "C", "C", "H", "H", "H", "H", "H", "H", "H", "H", "H", "H", "H", "H", "H", "H", "H"],
 "positions": [[0.547, -0.507, 3.533], [0.759, -0.547, 2.098], [0.675, -1.916, 1.609], [-0.195, 0.31, 1.402], [0.255, 0.523, -0.013], [1.596, 0.754, -0.13], [-0.555, 0.537, -1.073], [-0.119, 0.802, -2.454], [-1.003, 1.631, -3.354], [-0.867, 0.157, -3.594], [-0.445, -0.888, 3.817], [0.641, 0.517, 3.892], [1.301, -1.117, 4.029], [1.442, -2.52, 2.09], [-0.307, -2.363, 1.819], [0.837, -1.934, 0.533], [-0.205, 1.271, 1.922], [-1.216, -0.096, 1.416], [1.977, 0.455, 0.708], [-1.608, 0.355, -0.898], [0.946, 0.926, -2.583], [-0.524, 2.307, -4.046], [-2.118, 2.062, -2.85], [-1.704, -0.474, -3.336], [-0.298, -0.169, -4.451]],
 "forces": [[2.3, 0.3, 2.7], [0.0, -1.0, -1.2], [-0.2, 0.4, -1.6], [-0.4, 0.2, -1.3], [2.0, 1.2, 2.8], [-2.1, 0.0, -3.0], [0.2, -4.3, -0.2], [-10.7, 8.0, 7.6], [-306.7, 109.6, 142.8], [-11.4, 5.5, 1.8], [0.0, 0.6, -0.2], [-0.5, -1.5, -0.9], [-1.1, 0.8, -0.5], [-0.1, -0.2, 0.4], [0.3, 0.2, 0.2], [-0.2, 0.2, 0.7], [0.2, 0.3, 0.3], [0.2, -0.2, 0.1], [1.3, -0.8, 2.8], [-0.2, 0.7, -0.9], [-0.4, 3.4, 0.4], [-16.0, 7.8, 5.8], [344.0, -129.9, -156.8], [0.0, -2.3, 0.7], [-0.2, 1.0, -2.8]]}

CC(C)(C)[C@H](C#N)C[C@H]1CO1

{"atoms": ["C", "C", "C", "C", "C", "C", "N", "C", "C", "C", "O", "H", "H", "H", "H", "H", "H", "H", "H", "H", "H", "H", "H", "H", "H", "H"],
 "positions": [[0.161, -2.09, -0.052], [0.831, -0.826, -0.588], [2.183, -0.627, 0.091], [1.037, -0.98, -2.094], [-0.104, 0.389, -0.342], [0.479, 1.606, -0.923], [0.954, 2.57, -1.353], [-0.458, 0.655, 1.128], [-1.45, 1.773, 1.273], [-2.886, 1.499, 1.293], [-2.178, 1.795, 2.501], [-0.843, -2.209, -0.466], [0.088, -2.088, 1.034], [0.746, -2.963, -0.342], [2.629, 0.212, -0.227], [2.086, -0.578, 1.175], [2.838, -1.467, -0.143], [1.659, -1.851, -2.297], [1.527, -0.105, -2.52], [0.083, -1.12, -2.605], [-1.033, 0.198, -0.888], [0.445, 0.897, 1.69], [-0.894, -0.243, 1.564], [-1.126, 2.752, 0.937], [-3.586, 2.259, 0.975], [-3.225, 0.471, 1.209]],
 "forces": [[-2.8, -0.1, -2.9], [-3.7, -6.8, 1.7], [-148.1, -284.8, 109.2], [0.3, 2.2, 2.5], [2.8, -1.7, 1.8], [2.1, 4.2, -1.3], [-1.4, -3.2, 1.0], [1.6, -0.4, 0.7], [-3.0, 0.5, 0.4], [2.3, -5.8, 1.1], [-0.4, -0.2, -1.2], [0.9, -0.6, 0.5], [0.2, 0.0, 0.1], [0.0, 0.9, 0.7], [159.3, 301.5, -115.6], [-2.8, -5.6, 2.7], [-3.9, -4.8, 2.3], [0.8, -0.8, -0.5], [-0.4, -0.6, -0.8], [-0.5, 0.1, -1.1], [-2.1, -0.4, -0.9], [-1.2, -0.1, -0.1], [0.0, 0.5, -0.3], [0.4, 0.0, 0.0], [-1.3, 2.5, -0.6], [1.1, 3.7, 0.3]]}

CC(=O)O[C@H](F)CCF

{"atoms": ["C", "C", "O", "O", "C", "F", "C", "C", "F", "H", "H", "H", "H", "H", "H", "H", "H"],
 "positions": [[-2.843, -1.245, 0.71], [-1.349, -1.222, 0.801], [-0.655, -2.046, 1.322], [-0.856, -0.107, 0.18], [0.535, 0.058, 0.238], [0.851, 0.597, 1.465], [0.929, 1.031, -0.841], [2.418, 1.269, -0.877], [3.06, 0.093, -1.245], [-3.249, -0.325, 1.125], [-3.221, -2.105, 1.25], [-3.14, -1.298, -0.335], [1.186, -1.192, 0.154], [0.597, 0.644, -1.803], [0.412, 1.974, -0.655], [2.673, 2.028, -1.614], [2.802, 1.562, 0.098]],
 "forces": [[3.4, -0.1, -1.3], [-7.8, -11.8, 7.2], [-9.0, -3.8, 4.6], [48.1, -10.6, 2.8], [162.0, -316.8, -10.1], [-3.8, -29.1, -27.6], [11.2, -22.0, -2.3], [4.1, -4.0, -1.7], [1.9, 4.9, -1.7], [-0.1, 0.0, 0.2], [-0.6, -0.3, 0.1], [-0.6, 0.7, -0.1], [-205.3, 393.5, 23.4], [-0.8, -1.0, 1.5], [-1.2, 0.8, 3.4], [-0.7, -0.6, 0.9], [-0.8, 0.2, 0.5]]}

C=C[C@H](N/C=C\c1ccc(F)cc1)[C@H]1CO1

{"atoms": ["C", "C", "C", "N", "C", "C", "C", "C", "C", "C", "F", "C", "C", "C", "C", "O", "H", "H", "H", "H", "H", "H", "H", "H", "H", "H", "H", "H", "H", "H"],
 "positions": [[-0.647, 1.394, -4.112], [-0.321, 1.671, -2.852], [0.576, 0.808, -2.014], [-0.043, 0.493, -0.736], [-1.21, -0.255, -0.765], [-1.684, -1.065, 0.2], [-1.063, -1.366, 1.492], [-1.304, -2.613, 2.087], [-0.741, -2.957, 3.308], [0.068, -2.033, 3.945], [0.618, -2.359, 5.128], [0.316, -0.784, 3.41], [-0.255, -0.457, 2.185], [1.872, 1.546, -1.756], [2.022, 2.49, -0.653], [2.595, 1.173, -0.584], [-1.271, 2.06, -4.691], [-0.297, 0.492, -4.595], [-0.685, 2.571, -2.369], [0.818, -0.101, -2.582], [0.649, 0.162, -0.075], [-1.79, -0.131, -1.67], [-2.614, -1.573, -0.017], [-1.937, -3.325, 1.575], [-0.92, -3.919, 3.764], [0.935, -0.083, 3.95], [-0.119, 0.418, 1.837], [2.489, 1.683, -2.637], [2.745, 3.291, -0.735], [1.187, 2.652, 0.015]],
 "forces": [[-1.7, 2.0, -1.5], [2.9, -0.1, 3.3], [-2.5, -0.2, -1.1], [2.8, 0.3, 3.2], [-3.1, -2.8, 1.5], [-0.2, 1.7, -1.2], [-1.1, -12.4, 8.0], [0.3, -0.5, -1.3], [-0.6, 2.5, -2.1], [1.0, -0.9, 2.1], [0.0, 0.0, 0.1], [-2.8, -11.9, 3.1], [-89.5, -566.6, 224.4], [2.3, 2.3, 1.0], [-0.3, -1.3, -0.4], [-0.2, 0.6, -1.6], [0.6, -1.2, 0.4], [0.4, -0.9, -0.6], [-0.7, 0.0, -0.4], [-0.1, -0.5, 0.0], [-1.0, 1.3, -0.3], [0.2, 0.2, -0.7], [1.1, 0.4, -0.2], [-0.6, -0.7, 0.3], [0.1, 0.1, 0.2], [0.3, 1.1, -0.6], [93.2, 588.2, -236.9], [-0.8, -0.8, 1.2], [-0.1, -0.5, 0.0], [-0.3, 0.2, 0.1]]}

Cc1ccc([C@H](F)CC(F)F)cc1

{"atoms": ["C", "C", "C", "C", "C", "C", "F", "C", "C", "F", "F", "C", "C", "H", "H", "H", "H", "H", "H", "H", "H", "H", "H", "H"],
 "positions": [[-0.986, -3.915, -0.588], [-0.534, -2.517, -0.27], [0.601, -1.981, -0.878], [1.043, -0.704, -0.56], [0.353, 0.072, 0.365], [0.803, 1.473, 0.655], [0.572, 1.776, 1.999], [0.056, 2.5, -0.173], [0.535, 3.901, 0.094], [-0.182, 4.78, -0.653], [1.838, 4.024, -0.289], [-0.783, -0.452, 0.974], [-1.216, -1.735, 0.659], [-2.019, -4.072, -0.283], [-0.908, -4.12, -1.653], [-0.37, -4.647, -0.066], [1.148, -2.574, -1.601], [1.935, -0.31, -1.034], [1.877, 1.564, 0.495], [0.195, 2.288, -1.234], [-1.327, 2.423, 0.123], [0.467, 4.203, 1.137], [-1.319, 0.138, 1.705], [-2.097, -2.133, 1.145]],
 "forces": [[-0.1, 3.0, 1.4], [0.5, -4.1, -2.1], [-2.3, -2.0, 0.0], [4.6, 2.2, -1.2], [2.0, -3.0, -1.1], [-42.5, -1.8, 10.4], [6.3, -1.2, -0.1], [-336.4, -25.2, 78.2], [-36.9, 12.7, 11.6], [5.6, 0.3, 0.1], [-2.2, -8.9, -3.5], [-2.4, -1.0, 2.6], [1.3, 5.0, 2.1], [0.4, 0.3, -0.6], [-0.2, -0.1, -1.5], [0.7, -1.2, 0.9], [0.3, 0.6, 0.1], [-1.5, -0.5, 0.7], [0.8, 5.5, -5.1], [-25.9, -2.8, 1.7], [426.9, 25.0, -91.2], [0.9, -1.9, -1.6], [0.6, -0.3, -1.6], [-0.4, -0.6, -0.1]]}

CC(=O)O[C@H](O)/C=C\OC(F)(F)F

{"atoms": ["C", "C", "O", "O", "C", "O", "C", "C", "O", "C", "F", "F", "F", "H", "H", "H", "H", "H", "H", "H"],
 "positions": [[-2.599, 0.08, 2.316], [-1.731, 0.878, 1.393], [-1.401, 2.028, 1.565], [-1.341, 0.155, 0.33], [-0.427, 0.853, -0.554], [-1.058, 1.913, -1.18], [-0.019, -0.129, -1.594], [1.134, -0.782, -1.587], [2.047, -0.571, -0.567], [3.171, -1.314, -0.629], [2.91, -2.62, -0.574], [3.854, -1.1, -1.752], [3.928, -0.988, 0.398], [-3.052, 0.742, 3.045], [-1.984, -0.66, 2.825], [-3.358, -0.451, 1.749], [0.409, 1.183, 0.06], [-1.2, 2.582, -0.5], [-0.851, -0.347, -2.562], [1.43, -1.489, -2.345]],
 "forces": [[1.8, 3.6, -0.4], [-1.4, 0.8, 1.3], [0.4, -0.8, -0.5], [1.5, -0.8, 0.6], [-25.6, -1.0, -16.2], [1.5, 2.3, 3.0], [-236.6, -65.4, -280.1], [-12.2, -5.9, -18.9], [-0.2, 2.5, 4.1], [0.2, -1.2, 1.2], [-0.2, 0.4, 0.2], [0.8, 0.9, -1.5], [-0.8, -0.1, -0.7], [-0.1, -0.9, -0.5], [0.6, -1.4, 0.3], [-1.2, -0.4, -0.4], [5.4, -1.3, -1.3], [0.5, -0.4, 0.3], [265.3, 69.6, 309.1], [0.3, -0.5, 0.4]]}